Enthalpies of homolysis of Cc1ccc(C2C3CCCC32)cc1, computed (isolated molecules, 298.15 K, ±2 kJ/mol)

bond: radicals formed; enthalpy of homolysis (kJ/mol)
C-H: [CH2]c1ccc(C2C3CCCC32)cc1 + [H] (hydrogen atom); 378
C-H: Cc1ccc(C2C3[CH]CCC32)cc1 + [H] (hydrogen atom); 402
C-H: Cc1ccc([C]2C3CCCC23)cc1 + [H] (hydrogen atom); 404
C-H: Cc1ccc(C2C3C[CH]CC32)cc1 + [H] (hydrogen atom); 407
C-C: [CH3] (methyl radical) + [c]1ccc(C2C3CCCC32)cc1; 432
C-H: Cc1ccc(C2[C]3CCCC32)cc1 + [H] (hydrogen atom); 457
C-C: Cc1cc[c]cc1 + [CH]1C2CCCC12; 467
C-H: Cc1c[c]c(C2C3CCCC32)cc1 + [H] (hydrogen atom); 468
C-H: Cc1[c]cc(C2C3CCCC32)cc1 + [H] (hydrogen atom); 470